One bond to hydrogen stretched or pressed: calculated positions (Å) and forces (eV/Å, ±0.009); atoms in the order of the SMILES, hydrogens last

molecule	bond	relaxed length (Å)	length (Å)	force on H, away from its neighbour (eV/Å)	energy above the relaxed shape (eV)
O=C(CCC(=O)C(F)(F)F)Cc1ccccc1	C14–H25	1.08	1.00	3.92	0.16
C=C([SiH3])/C=C/CC#N	C1–H10	1.08	1.30	-4.10	0.55

O=C(CCC(=O)C(F)(F)F)Cc1ccccc1:

Positions:
O1 -1.49 -0.44 -1.54
C2 -0.46 -0.13 -0.99
C3 0.16 -1.02 0.08
C4 -0.47 -2.39 0.09
C5 -0.17 -3.15 -1.17
O6 0.62 -2.80 -2.01
C7 -0.94 -4.47 -1.36
F8 -0.59 -5.10 -2.47
F9 -2.26 -4.24 -1.39
F10 -0.69 -5.28 -0.32
C11 0.27 1.16 -1.30
C12 0.40 2.03 -0.07
C13 -0.74 2.62 0.47
C14 -0.66 3.39 1.62
C15 0.57 3.58 2.25
C16 1.71 2.99 1.72
C17 1.62 2.22 0.56
H18 1.24 -1.08 -0.09
H19 0.02 -0.52 1.04
H20 -0.11 -2.99 0.93
H21 -1.56 -2.33 0.20
H22 1.26 0.91 -1.68
H23 -0.29 1.66 -2.09
H24 -1.70 2.48 -0.02
H25 -1.48 3.81 2.00
H26 0.64 4.17 3.15
H27 2.67 3.13 2.20
H28 2.51 1.76 0.15

Forces:
O1 -0.01 0.00 -0.01
C2 0.02 -0.01 0.03
C3 0.01 -0.01 -0.04
C4 -0.03 0.01 -0.02
C5 0.00 0.01 0.02
O6 0.00 0.00 -0.01
C7 0.00 -0.02 0.00
F8 0.00 0.00 0.00
F9 0.01 0.00 0.00
F10 0.00 0.01 0.00
C11 0.00 0.02 -0.02
C12 -0.02 -0.01 0.01
C13 0.06 -0.03 -0.04
C14 3.11 -1.60 -1.42
C15 0.04 -0.05 -0.05
C16 0.05 0.01 0.04
C17 0.00 0.00 0.00
H18 -0.02 0.00 0.00
H19 0.00 0.01 0.02
H20 0.01 -0.01 0.01
H21 0.01 0.00 0.00
H22 -0.01 0.00 0.00
H23 0.01 -0.01 0.01
H24 0.02 0.01 0.01
H25 -3.23 1.66 1.48
H26 0.00 0.00 0.00
H27 -0.02 -0.01 -0.02
H28 0.00 0.00 0.00

C=C([SiH3])/C=C/CC#N:

Positions:
C1 -1.18 -1.89 -1.19
C2 -0.94 -0.67 -0.67
Si3 -2.23 0.67 -0.86
C4 0.32 -0.43 0.02
C5 0.67 0.74 0.57
C6 1.97 1.01 1.28
C7 2.85 -0.16 1.34
N8 3.53 -1.09 1.38
H9 -2.10 -2.11 -1.71
H10 -0.31 -2.85 -1.09
H11 -3.37 0.11 -1.60
H12 -2.67 1.16 0.46
H13 -1.68 1.83 -1.60
H14 1.01 -1.26 0.08
H15 0.00 1.59 0.53
H16 2.51 1.82 0.79
H17 1.77 1.34 2.31

Forces:
C1 2.46 -2.61 0.35
C2 0.23 -0.27 0.01
Si3 -0.04 0.00 -0.02
C4 0.02 0.07 0.03
C5 -0.02 -0.01 -0.01
C6 0.00 -0.01 0.00
C7 -0.03 0.05 0.00
N8 0.03 -0.04 0.00
H9 0.08 -0.18 -0.02
H10 -2.74 3.03 -0.34
H11 0.00 -0.01 0.00
H12 0.01 -0.01 0.00
H13 0.01 -0.01 0.00
H14 -0.02 -0.01 -0.01
H15 0.01 0.01 0.00
H16 0.00 0.00 0.00
H17 0.00 0.01 0.00